# Calculated reaction energies (isolated molecules, 298.15 K, from a machine-learned potential, ±0.7 kcal/mol)

| reaction | ΔH (kcal/mol) | Gibbs energy of reaction (kcal/mol) |
| --- | --- | --- |
| COC(=O)C(O)C(=O)OCBr → COC(=O)C(=O)C(=O)OCBr + hydrogen, [H][H] | 28.4 | 19.4 |
| COC(=O)C(O)C(=O)OCC#N + methane, C → CC(O)C(=O)OCC#N + methyl formate, COC=O | 3.9 | 1.5 |
| COC(=O)C(O)C(=O)OCC1CC1 + methane, C → methyl acetate, COC(C)=O + O=C(CO)OCC1CC1 | -0.2 | -3.6 |
| COC(=O)C(O)C(=O)OCCl → COC(=O)C(=O)C(=O)OCCl + hydrogen, [H][H] | 29.2 | 20.1 |
| COC(=O)C(O)C(=O)OCF + chlorine, ClCl → COC(=O)C(O)C(=O)OC(F)Cl + hydrogen chloride, Cl | -28.4 | -27.6 |
| COC(=O)C(O)C(=O)OCN + methane, C → CC(=O)OCN + COC(=O)CO | 0.1 | -2.9 |